Binding of pairs of molecules (calculated, gas phase, best geometry found, against the relaxed molecules far apart, ±0.1 kcal/mol)

pair	energy gained on contact (kcal/mol)	closest contact
[SiH3]C=S with dimethyl ether (COC)	5.4	H···H 2.66 Å
C=CN(C)CCl with furan (c1ccoc1)	3.7	H···O 2.71 Å
NC(=O)C=C=O with acetaldehyde (CC=O)	8.1	H···O 1.96 Å
O/N=C/CCCl with methylamine (CN)	9.8	H···N 1.81 Å

16
[SiH3]C=S and COC, energy gained on contact 5.4 kcal/mol
Si -1.8005 -1.1724 0.4680
C -0.0470 -1.8366 0.5725
S 0.5915 -2.7819 -0.5808
H -2.1029 -0.7614 -0.9100
H -2.6992 -2.2856 0.8432
H -2.0051 -0.0765 1.4322
H 0.5701 -1.5938 1.4385
C 0.6950 0.7991 -1.4621
O 0.0475 0.9189 -0.2140
C 0.8876 1.5106 0.7513
H 0.0049 0.3039 -2.1389
H 0.9545 1.7836 -1.8598
H 1.6044 0.1978 -1.3747
H 0.3341 1.5444 1.6857
H 1.1647 2.5270 0.4593
H 1.8004 0.9228 0.8896

23
C=CN(C)CCl and c1ccoc1, energy gained on contact 3.7 kcal/mol
C 0.8246 2.2848 -2.7966
C 1.4921 1.8433 -1.7265
N 0.9369 1.2272 -0.6089
C -0.4715 0.8935 -0.6559
C 1.7619 0.3549 0.1091
Cl 2.0207 -1.2859 -0.7136
H 1.3624 2.7973 -3.5773
H -0.2395 2.1548 -2.9156
H 2.5644 1.9740 -1.6568
H -0.6863 0.1600 -1.4381
H -1.0490 1.7956 -0.8459
H -0.7682 0.4802 0.3045
H 1.3220 0.0983 1.0654
H 2.7623 0.7580 0.2160
C -0.3689 -1.9903 1.9877
C -1.2421 -2.4104 0.9330
C -2.3743 -1.6808 1.0724
O -2.2737 -0.8323 2.1318
C -1.0446 -1.0391 2.6772
H 0.6229 -2.3508 2.1941
H -1.0422 -3.1448 0.1741
H -3.2990 -1.6409 0.5279
H -0.8109 -0.4466 3.5419

16
NC(=O)C=C=O and CC=O, energy gained on contact 8.1 kcal/mol
N -1.4268 -0.4682 -0.4109
C -1.2798 0.3023 0.6891
O -0.1915 0.6939 1.0904
C -2.5312 0.6395 1.3894
C -2.4295 1.3994 2.4687
O -2.3459 2.0604 3.4087
H -2.3345 -0.7328 -0.7390
H -0.6092 -0.7053 -0.9582
H -3.5136 0.3145 1.0879
C 2.5745 -0.1586 -0.6283
C 2.1022 -0.9389 -1.8077
O 0.9424 -1.1970 -2.0485
H 3.1404 0.7044 -0.9835
H 3.2729 -0.7749 -0.0592
H 1.7463 0.1600 -0.0000
H 2.8834 -1.2985 -2.4988